Calculated bonds broken and formed (isolated molecules, 298.15 K, bond dissociation enthalpies in kJ/mol, ±2 kJ/mol)

Cc1c[nH]c(N(C)C)c1 + Cl -> CN(C)c1cc(CCl)c[nH]1 + [H][H]; broken C-H in Cc1c[nH]c(N(C)C)c1 373.1, Cl-H in Cl 431.1; formed C-Cl in CN(C)c1cc(CCl)c[nH]1 303.5, H-H in [H][H] 435.4; ΔH 804.2 - 738.9 = 65.3 kJ/mol

COC(=O)C1=CC(c2ccccc2)C1 + CCl -> C + O=C(OCCl)C1=CC(c2ccccc2)C1; broken H-C in COC(=O)C1=CC(c2ccccc2)C1 414.0, C-Cl in CCl 349.7; formed H-C in C 438.0, C-Cl in O=C(OCCl)C1=CC(c2ccccc2)C1 343.4; ΔH 763.7 - 781.4 = -17.7 kJ/mol